## Bonds broken and formed, calculated (isolated molecules, 298.15 K, bond dissociation enthalpies in kJ/mol, from a machine-learned potential, ±3 kJ/mol)

CN(C)c1cccc2cncnc12 + chlorine, ClCl -> hydrogen chloride, Cl + CN(CCl)c1cccc2cncnc12: ΔH -142.4 kJ/mol
  broken: H-C in CN(C)c1cccc2cncnc12 378.4, Cl-Cl in chlorine, ClCl 242.0
  formed: H-Cl in hydrogen chloride, Cl 431.1, C-Cl in CN(CCl)c1cccc2cncnc12 331.7